Geometry, calculated (gas phase, Å, at the energy minimum)

51
C17H27N3O3S
H 3.151 -2.389 1.317
C 3.138 -0.507 0.276
H -1.965 2.931 1.381
O -0.386 2.924 0.059
O -0.560 -3.074 -1.152
C -2.834 1.904 -1.060
H -0.988 -3.064 -4.292
H 2.685 -0.449 -1.825
H -1.438 4.498 0.744
C 2.916 -1.346 1.542
C 0.810 -0.373 -0.800
H 1.219 1.576 -1.286
H 0.352 -0.231 -2.931
H -1.054 1.914 -2.260
N 0.815 1.056 -0.511
H -2.119 -0.289 -2.661
C -1.463 1.344 -1.417
H 2.252 -1.953 -1.058
S -0.137 -2.428 -2.359
H 4.178 -0.650 -0.024
H -2.386 3.974 -1.456
C -1.633 3.461 0.480
H -2.074 -1.048 3.363
C 0.698 -2.413 2.022
C -2.688 3.354 -0.609
H -0.893 1.013 0.631
H 2.844 0.926 2.998
C 0.986 -0.137 2.704
H -2.159 -3.014 -3.089
H -3.518 1.822 -1.907
C 1.523 -1.296 2.115
N -0.281 -0.072 3.135
C -0.614 -2.349 2.468
C -1.056 -1.152 3.008
H -1.276 -3.198 2.388
H 1.075 -3.320 1.566
H 3.636 -1.020 2.296
H 1.663 1.749 1.975
O 1.069 -2.818 -3.020
H 1.405 1.676 3.721
C 1.782 1.125 2.863
H 3.015 0.550 0.504
C -1.497 -0.136 -1.781
N -1.337 -2.576 -3.480
C -0.510 1.556 -0.248
H -3.636 3.745 -0.235
H -1.941 -0.701 -0.955
H -3.258 1.307 -0.245
C 2.250 -0.873 -0.914
H 0.323 -0.858 0.047
C -0.084 -0.673 -2.030

Structure: Cc1ncccc1CCC[C@H]1N[C@H]2OCCC[C@@H]2C[C@@H]1S(N)(=O)=O

31
C10H19OP
C 0.990 2.902 1.006
H -3.924 -1.219 -2.953
H 1.559 3.762 0.655
H 0.676 3.099 2.031
C -1.118 -0.448 1.076
H 2.694 1.734 1.577
O -0.052 0.214 0.556
C -2.182 -0.731 0.319
H 0.628 0.709 2.430
C 1.035 0.434 1.448
H 1.471 1.322 -1.188
C 1.710 -1.935 0.949
H -1.039 -0.725 2.121
H 2.904 0.484 -0.585
H -1.017 -2.241 -1.900
H -0.019 -0.770 -1.863
C -3.754 -1.299 -1.880
P -2.339 -0.222 -1.413
H 2.369 -2.775 1.116
C 1.827 1.632 0.918
H 2.938 2.233 -0.830
H 0.910 -2.055 0.232
H -3.008 -1.238 0.801
H 0.098 2.809 0.388
H 2.693 -0.696 2.324
C -0.973 -1.188 -2.180
C 2.317 1.399 -0.506
H -3.575 -2.345 -1.625
H -1.045 -1.100 -3.264
C 1.883 -0.792 1.609
H -4.655 -0.956 -1.372

Structure: C=C[C@H](O/C=C\P(C)C)C(C)C

30
C9H12N4O4S
H -2.857 0.683 0.231
N 0.005 -4.914 -1.555
C -0.108 0.786 0.012
C -1.122 -1.477 0.131
O 4.603 3.583 0.090
N 4.104 4.713 -0.593
C -2.040 -1.020 1.260
O 0.319 3.254 -1.010
C -0.998 1.276 1.138
H -2.977 -1.575 1.224
C -2.300 0.480 1.150
C 2.585 3.251 -0.357
C -0.340 -3.612 -1.381
N 3.608 2.688 0.215
H -0.466 1.136 2.082
O 1.178 1.457 0.065
C 1.221 2.666 -0.479
N 2.901 4.500 -0.852
H -1.622 -1.353 -0.831
C 0.187 -0.695 0.129
H 0.724 -0.880 1.062
H -0.185 -5.593 -0.844
H -0.562 1.015 -0.953
S -0.828 -3.256 0.304
H -1.568 -1.239 2.222
H -2.927 0.810 1.978
O -0.305 -2.780 -2.258
H 0.815 -1.018 -0.699
H 0.151 -5.225 -2.499
H -1.199 2.340 1.016

Structure: NC(=O)S[C@H]1CCC[C@@H](OC(=O)c2nnon2)C1

22
C6H11NO3S
C 0.331 -0.465 0.938
H -0.452 -0.039 -1.067
C -0.847 -0.778 1.485
H 2.177 1.595 -2.332
O -1.805 -2.471 3.170
H -1.918 -0.329 4.993
C 0.647 0.979 -4.334
H 1.282 0.256 -4.854
O 0.479 0.625 -2.979
O 0.384 -1.402 3.682
C -1.784 -0.005 3.963
H -1.783 -0.773 0.942
H -1.168 0.889 3.919
S -0.944 -1.327 3.149
C 1.710 0.603 -2.303
H 2.395 -0.104 -2.784
H 1.094 1.973 -4.430
N 1.601 0.221 -0.927
C 0.452 -0.070 -0.461
H -2.749 0.150 3.490
H 1.236 -0.512 1.531
H -0.337 0.984 -4.791

Structure: COC/N=C/C=C/S(C)(=O)=O

28
C8H13N3O3S
H -3.088 1.100 -0.372
H -2.548 1.615 -2.724
H -1.724 -1.230 -1.885
H 3.260 1.177 0.544
H -3.352 0.074 -3.289
S -1.577 1.366 2.820
H 1.906 0.256 -1.379
C 2.437 0.480 0.713
H 3.823 -0.833 1.691
O 0.149 -1.432 -0.521
H 0.857 -1.791 0.046
N -1.206 1.386 1.248
C -2.821 0.594 -2.507
C -3.144 0.277 -1.064
C -0.526 0.281 1.016
C 3.065 -0.891 0.907
N -0.294 -0.530 2.098
C 1.462 0.633 -0.456
H 1.969 0.799 1.649
N -0.827 -0.057 3.182
C -1.856 -0.179 -1.684
H 3.556 -1.213 -0.010
O -0.664 0.500 -1.381
H 1.558 -1.626 1.937
C 0.095 -0.053 -0.345
H 1.252 1.693 -0.600
H -3.894 -0.470 -0.853
O 2.133 -1.924 1.220

Structure: OCCC[C@](O)(OC1CC1)c1nnsn1

24
C8H13NO2
H -2.546 -2.796 1.899
N -0.340 0.106 0.130
H 0.774 2.219 -2.414
H -2.934 -0.366 0.353
H 1.243 0.405 1.409
C 2.951 0.481 -1.032
C -0.987 -0.620 1.159
O -0.454 -1.499 1.791
H -2.457 0.865 1.517
H -3.992 -2.575 2.905
C -2.437 -0.208 1.319
H 1.948 2.232 -0.207
C 1.237 1.302 -2.060
H -4.070 -2.230 1.164
H 2.885 0.349 -3.286
H 3.886 0.731 -0.536
C 2.705 1.026 -2.456
H 2.791 -0.595 -0.983
C 1.671 1.246 -0.585
C 0.818 0.555 0.411
H 0.589 0.459 -2.292
O -3.100 -0.849 2.362
H 3.255 1.951 -2.623
C -3.437 -2.190 2.055

Structure: COCC(=O)/N=C/C1CCC1